# Bond dissociation enthalpy by substituent (calculated, gas phase, 298.15 K, from a machine-learned potential, ±1.8 kJ/mol)

substituent: molecule; product; bond dissociation enthalpy (kJ/mol)
- formyl: O=CCC(O)CCO; O=C[CH]C(O)CCO + [H]; 385.0
- methylthio: CSCC(O)CCO; CS[CH]C(O)CCO + [H]; 393.8
- hydroxy: OCCC(O)CO; O[CH]C(O)CCO + [H]; 394.4
- acetyl: CC(=O)CC(O)CCO; CC(=O)[CH]C(O)CCO + [H]; 395.1
- amino: NCC(O)CCO; N[CH]C(O)CCO + [H]; 395.1
- carbamoyl: NC(=O)CC(O)CCO; NC(=O)[CH]C(O)CCO + [H]; 404.8
- carboxy: O=C(O)CC(O)CCO; O=C(O)[CH]C(O)CCO + [H]; 405.0
- cyclopropyl: OCCC(O)CC1CC1; OCCC(O)[CH]C1CC1 + [H]; 406.8
- acetamido: CC(=O)NCC(O)CCO; CC(=O)N[CH]C(O)CCO + [H]; 407.4
- tert-butyl: CC(C)(C)CC(O)CCO; CC(C)(C)[CH]C(O)CCO + [H]; 413.7
- nitro: O=[N+]([O-])CC(O)CCO; O=[N+]([O-])[CH]C(O)CCO + [H]; 414.6
- chloro: OCCC(O)CCl; OCCC(O)[CH]Cl + [H]; 416.0
- aminomethyl: NCCC(O)CCO; NC[CH]C(O)CCO + [H]; 416.6
- isopropyl: CC(C)CC(O)CCO; CC(C)[CH]C(O)CCO + [H]; 419.8
- bromo: OCCC(O)CBr; OCCC(O)[CH]Br + [H]; 420.9
- benzyl: OCCC(O)CCc1ccccc1; OCCC(O)[CH]Cc1ccccc1 + [H]; 421.5
- hydroxymethyl: OCCC(O)CCO; OC[CH]C(O)CCO + [H]; 423.2
- fluoro: OCCC(O)CF; OCCC(O)[CH]F + [H]; 425.7
- H: CC(O)CCO; [CH2]C(O)CCO + [H]; 429.8
- trifluoromethyl: OCCC(O)CC(F)(F)F; OCCC(O)[CH]C(F)(F)F + [H]; 431.3